**Isomers (computed, gas phase, 298.15 K)**

C17H27NO2S (±0.3 kcal/mol):

isomer                                               relative enthalpy (kcal/mol)
CS/C=C(/CN)[C@@H]1CC[C@H]2CCCCCC(C=O)(C=O)[C@@H]21   1.4
CS/C=C(\CN)[C@@H]1CC[C@@H]2CCCCCC(C=O)(C=O)[C@@H]21  3.8
CS/C=C(/CN)[C@@H]1CC[C@@H]2CCCCCC(C=O)(C=O)[C@@H]21  7.0
CS/C=C(\CN)[C@@H]1CC[C@@H]2CCCCCC(C=O)(C=O)[C@H]21   0.0

C13H25NO2P2 (±0.3 kcal/mol):

isomer                                                        relative enthalpy (kcal/mol)
C[C@@H]1CC[C@@H]([P@@](C)CP(C)C)O[C@H]2N[C@H](C=O)[C@@H]12    0.0
C[C@@H]1CC[C@@H]([P@@](C)CP(C)C)O[C@H]2N[C@H](C=O)[C@H]12     7.9
C[C@@H]1CC[C@@H]([P@@](C)CP(C)C)O[C@@H]2N[C@@H](C=O)[C@@H]12  6.1
C[C@@H]1CC[C@@H]([P@](C)CP(C)C)O[C@@H]2N[C@@H](C=O)[C@H]12    1.9

C19H30N2S (±0.9 kcal/mol):

isomer                                  relative enthalpy (kcal/mol)
c1ccc(NC[C@@H]2CCCN2)c(CSC2CCCCCC2)c1   0.0
c1cc(CCC[C@@]23CCCCCC[C@H]2CCCSC3)cnn1  29.0

C8H13NO2 (±0.2 kcal/mol):

isomer                               relative enthalpy (kcal/mol)
C=C[C@@H]1CCC[C@@H]([N+](=O)[O-])C1  1.8
C=C[C@@H]1CCC[C@H]([N+](=O)[O-])C1   0.0

C7H7NO2 (±0.2 kcal/mol):

isomer              relative enthalpy (kcal/mol)
NC(=O)/C=C\c1ccco1  3.4
NC(=O)/C=C/c1ccco1  0.0

C14H20BN5O3 (±0.3 kcal/mol):

isomer                                                            relative enthalpy (kcal/mol)
N#C[C@@H]1CCC[C@@H](B(O)O)[C@H]2CC[C@@H](CC(=O)n3cnnn3)[C@H]21    4.7
N#C[C@@H]1CCC[C@@H](B(O)O)[C@@H]2CC[C@@H](CC(=O)n3cnnn3)[C@@H]21  0.0
N#C[C@@H]1CCC[C@@H](B(O)O)[C@H]2CC[C@H](CC(=O)n3cnnn3)[C@@H]21    1.6
N#C[C@@H]1CCC[C@H](B(O)O)[C@@H]2CC[C@@H](CC(=O)n3cnnn3)[C@H]21    4.0